Conformers (computed, gas phase, atoms numbered as in the SMILES, hydrogens last, ±0.1 kcal/mol):

CC(=O)NCOC(=O)[C@@H](N)CN:

| conformer | shape | relative energy (kcal/mol) |
| --- | --- | --- |
| 1 | C1-C2-N4-C5 -173°; C2-N4-C5-O6 90°; N4-C5-O6-C7 70°; C5-O6-C7-O8 -4°; O6-C7-C9-N10 170° | 0.00 |
| 2 | C1-C2-N4-C5 -174°; C2-N4-C5-O6 90°; N4-C5-O6-C7 68°; C5-O6-C7-O8 0°; O6-C7-C9-N10 -161° | 0.19 |
| 3 | C1-C2-N4-C5 17°; C2-N4-C5-O6 73°; N4-C5-O6-C7 -166°; C5-O6-C7-O8 -7°; O6-C7-C9-N10 -172° | 0.42 |
| 4 | C1-C2-N4-C5 -177°; C2-N4-C5-O6 82°; N4-C5-O6-C7 -175°; C5-O6-C7-O8 -4°; O6-C7-C9-N10 154° | 1.51 |
| 5 | C1-C2-N4-C5 14°; C2-N4-C5-O6 76°; N4-C5-O6-C7 176°; C5-O6-C7-O8 1°; O6-C7-C9-N10 53° | 3.58 |

CC(C)(C)c1cccc(N)n1:

| conformer | shape | relative energy (kcal/mol) |
| --- | --- | --- |
| 1 | C1-C2-C5-C6 -1°; C8-C9-N10-H24 -29° | 0.00 |
| 2 | C1-C2-C5-C6 -180°; C8-C9-N10-H24 163° | 1.11 |

O=C(O)CC(=O)Cc1ccc(F)cc1:

| conformer | shape | relative energy (kcal/mol) |
| --- | --- | --- |
| 1 | O1-C2-O3-H15 -1°; O1-C2-C4-C5 -25°; C2-C4-C5-O6 -119°; C4-C5-C7-C8 50°; C5-C7-C8-C9 74° | 0.00 |
| 2 | O1-C2-O3-H15 -2°; O1-C2-C4-C5 91°; C2-C4-C5-O6 141°; C4-C5-C7-C8 88°; C5-C7-C8-C9 58° | 0.49 |
| 3 | O1-C2-O3-H15 -177°; O1-C2-C4-C5 171°; C2-C4-C5-O6 7°; C4-C5-C7-C8 -75°; C5-C7-C8-C9 109°; hydrogen bond O3-H···O6 1.74 Å | 0.74 |
| 4 | O1-C2-O3-H15 0°; O1-C2-C4-C5 10°; C2-C4-C5-O6 107°; C4-C5-C7-C8 156°; C5-C7-C8-C9 86° | 1.35 |
| 5 | O1-C2-O3-H15 0°; O1-C2-C4-C5 7°; C2-C4-C5-O6 106°; C4-C5-C7-C8 167°; C5-C7-C8-C9 -87° | 1.36 |

NNCSc1c[nH]c(/N=C/c2ccon2)n1:

| conformer | shape | relative energy (kcal/mol) |
| --- | --- | --- |
| 1 | H17-N1-N2-C3 80°; N1-N2-C3-S4 -62°; N2-C3-S4-C5 -68°; C3-S4-C5-C6 -120°; N7-C8-N9-C10 -178°; hydrogen bond N2-H···N16 2.29 Å | 0.00 |
| 2 | H17-N1-N2-C3 -79°; N1-N2-C3-S4 -57°; N2-C3-S4-C5 -75°; C3-S4-C5-C6 -135°; N7-C8-N9-C10 -180° | 0.11 |
| 3 | H17-N1-N2-C3 84°; N1-N2-C3-S4 59°; N2-C3-S4-C5 -102°; C3-S4-C5-C6 -115°; N7-C8-N9-C10 -179° | 1.46 |